## Computed tautomers (isolated molecules, 298.15 K, machine-learned potential, ±3 kJ/mol)

tautomer A: tautomer B; ΔH (A to B) (kJ/mol); ΔG (A to B) (kJ/mol)
CC(=O)Nc1cccc2cc(F)[nH]c12: CC(O)=Nc1cccc2cc(F)[nH]c12; 50; 50
CC(=O)Nc1cccc2cc(F)[nH]c12: C=C(O)Nc1cccc2cc(F)[nH]c12; 106; 108